A distorted molecule, computed positions (bohr) and forces (hartree/bohr, ±0.00018). Atoms in the order of the SMILES, hydrogens last

C[S@@](=O)[C@@H](Br)Cc1ccc(N)cc1:

Energy above the relaxed shape: 0.1495 hartree

atom,x (bohr),y (bohr),z (bohr),Fx (hartree/bohr),Fy (hartree/bohr),Fz (hartree/bohr)
C1,-2.999,5.706,3.826,-0.0707,0.0238,0.0804
S2,-1.180,3.927,1.725,0.0586,-0.0087,0.0692
O3,1.448,5.002,2.243,-0.0214,-0.0015,-0.0288
C4,-0.873,1.045,4.089,-0.0320,-0.0103,-0.0823
Br5,-4.046,-0.598,3.465,-0.0239,-0.0141,0.0013
C6,1.208,-0.511,2.906,0.0550,-0.0478,0.0749
C7,1.335,-1.493,0.141,-0.0296,0.0138,0.0951
C8,2.475,0.202,-1.456,-0.0572,-0.1267,-0.0530
C9,2.276,-0.719,-3.876,0.0425,0.0698,-0.0313
C10,1.194,-2.901,-4.467,-0.0047,-0.0465,-0.1597
N11,1.087,-3.830,-7.233,0.0525,0.0669,0.0363
C12,0.243,-4.629,-2.993,-0.0488,-0.0241,0.1205
C13,0.174,-3.814,-0.423,0.0017,-0.0253,-0.0100
H14,-5.055,4.930,4.293,0.0374,0.0118,-0.0289
H15,-2.454,5.779,6.060,0.0103,-0.0029,-0.0591
H16,-3.195,7.718,3.170,0.0038,-0.0223,0.0034
H17,-1.003,1.411,6.057,0.0171,0.0141,0.0124
H18,2.885,0.769,3.370,-0.0128,-0.0209,-0.0126
H19,1.553,-2.437,4.430,-0.0114,0.0560,-0.0435
H20,3.204,1.794,-0.950,0.0443,0.0956,0.0309
H21,3.017,0.377,-5.471,-0.0019,-0.0026,0.0060
H22,1.408,-2.423,-8.570,-0.0122,-0.0214,0.0176
H23,-0.301,-4.993,-7.539,-0.0275,-0.0135,-0.0085
H24,-0.931,-6.284,-3.322,0.0134,0.0017,-0.0165
H25,-0.739,-5.209,0.964,0.0177,0.0349,-0.0140